Dissociation curves, calculated (isolated molecules, molecules kept rigid in the shapes that they have in contact, zero with the same shapes far apart, machine-learned potential, ±0.1 kcal/mol):

CC#C[N+](=O)[O-] and ammonia (N), C···N

distance (Å): interaction energy (kcal/mol)
- 2.90: -2.6
- 3.10: -4.1
- 3.30: -4.4
- 3.50: -4.2
- 3.70: -3.8
- 4.00: -3.1
- 4.30: -2.4
- 4.80: -1.6
- 5.30: -1.1
- 6.30: -0.6
- 7.30: -0.3
- 9.30: -0.1

acetate (CC(=O)[O-]) and ammonia (N), O···H

- 1.75: -7.1
- 1.95: -10.7
- 2.15: -11.5
- 2.35: -11.1
- 2.55: -10.1
- 2.85: -8.5
- 3.15: -7.1
- 3.65: -5.3
- 4.15: -4.0
- 5.15: -2.6
- 6.15: -1.8
- 8.15: -1.0

CN(C)N=O and hydrogen cyanide (C#N), O···H

- 1.60: -3.5
- 1.80: -6.6
- 2.00: -7.3
- 2.20: -6.9
- 2.40: -6.1
- 2.70: -4.9
- 3.00: -3.9
- 3.50: -2.7
- 4.00: -2.0
- 5.00: -1.1
- 6.00: -0.7
- 8.00: -0.3